# Electron affinities of radicals, calculated (gas phase, 298.15 K, ±0.03 eV)

radical	anion	electron affinity (eV)
[C]#Cc1ccc(C(C)C)nc1	[C-]#Cc1ccc(C(C)C)nc1	3.336
[CH2]C(=O)Nc1ccc2nc(C(N)=O)[nH]c2c1	[CH2-]C(=O)Nc1ccc2nc(C(N)=O)[nH]c2c1	2.111
CC(=O)[N]c1ccc2nc(C(N)=O)[nH]c2c1	CC(=O)[N-]c1ccc2nc(C(N)=O)[nH]c2c1	2.868
CC(=O)Nc1ccc2nc(C([NH])=O)[nH]c2c1	CC(=O)Nc1ccc2nc(C([NH-])=O)[nH]c2c1	3.387
CC(=O)Nc1ccc2c(c1)[N]C(C(N)=O)=N2	CC(=O)Nc1ccc2nc(C(N)=O)[n-]c2c1	3.601
[O]B(O)C1COOC1	[O-]B(O)C1COOC1	3.487